# Computed enthalpies of isomers (isolated molecules, 298.15 K)

## C7H15NO2 (±0.8 kJ/mol)

isomer: enthalpy above the lowest of these (kJ/mol)
CC/N=C(/CCOC)OC: 17.6
CC/N=C(\CCOC)OC: 0.0

## C8H10N2O (±2 kJ/mol)

N#CC[C@H](N)Cc1ccco1: 128.4
N[C@H](CC=O)c1ccncc1: 94.2
CCc1ccncc1C(N)=O: 0.0

## C9H6BrF3 (±2 kJ/mol)

C=Cc1cc(Br)ccc1C(F)(F)F: 6.2
FC(F)(F)c1ccc(/C=C/Br)cc1: 0.0

## C7H8BrNO2 (±0.9 kJ/mol)

C=CC[C@H]1C(=O)NC(=O)[C@H]1Br: 2.9
C=CC[C@H]1C(=O)NC(=O)[C@@H]1Br: 0.0

## C19H27NO3S (±1.4 kJ/mol)

C(#C[C@H]1C[C@@H]2OCC[C@@]2(C[C@@]23CCC[C@H]2CON3)S1)[C@H]1CCCO1: 105.2
C(#C[C@@H]1CCCO1)[C@H]1C[C@H]2OCC[C@]2(C[C@]23CCC[C@@H]2CON3)S1: 96.7
C(#C[C@@H]1CCCO1)[C@H]1C[C@H]2OCC[C@]2(C[C@]23CCC[C@H]2CON3)S1: 40.2
C(#C[C@H]1C[C@@H]2OCC[C@]2(C[C@@]23CCC[C@@H]2CON3)S1)[C@H]1CCCO1: 0.0

## C5H5BrO (±0.7 kJ/mol)

C#CC[C@H]1O[C@H]1Br: 0.1
C#CC[C@H]1O[C@@H]1Br: 0.0

## C9H16F2NP (±1 kJ/mol)

CP(C)[C@]1(C(F)F)CNC[C@@H]2C[C@H]21: 126.4
CP(C)[C@]1(C(F)F)CNC[C@H]2C[C@@H]21: 122.5
CP(C)[C@]1(C(F)F)CNC[C@@H]2C[C@@H]21: 0.1
CP(C)[C@]1(C(F)F)CNC[C@H]2C[C@H]21: 0.0

## C5H5NO4 (±1.9 kJ/mol)

COC(=O)c1cc(O)on1: 133.7
COc1cc(C(=O)O)no1: 132.7
COC(=O)c1cc(O)no1: 131.0
CC(=O)Oc1cc(O)on1: 124.1
CC(=O)Oc1cc(O)no1: 117.6
O=C(O)c1cc(CO)on1: 111.7
COc1nc(C(=O)O)co1: 13.7
O=C(O)c1coc(CO)n1: 0.0